**Calculated geometry and vibrations (gas phase, Å, at the energy minimum)**

**CS[C@H]1C[C@@H](S(C)(=O)=O)C(=O)O1, C6H10O4S2**

Frequencies (harmonic, cm-1): 36, 45, 68, 98, 159, 163, 181, 199, 246, 259, 283, 293, 352, 420, 478, 501, 541, 581, 622, 689, 727, 772, 798, 802, 912, 954, 974, 983, 987, 993, 1016, 1064, 1069, 1175, 1191, 1211, 1230, 1292, 1316, 1344, 1356, 1365, 1367, 1376, 1454, 1467, 1474, 1486, 1499, 1835, 3060, 3064, 3084, 3099, 3100, 3156, 3158, 3159, 3168, 3191
Zero-point energy: 436.3 kJ/mol
Entropy at 298.15 K (vibrations below 60 cm^-1 counted as 60): 473.8 J/(mol K)
Rotational constants (GHz): 1.297, 0.518, 0.456

22
C6H10O4S2
C -0.712 -0.596 1.894
H 0.441 1.492 -3.550
H -1.483 -0.352 2.625
C -0.328 1.304 -2.804
H 2.183 -2.901 1.815
H 2.111 -1.291 1.081
S 0.538 1.170 -1.279
C -0.726 0.834 -0.050
C 1.520 -2.142 1.408
O 1.091 2.448 -0.945
H -0.853 0.374 -2.996
O -1.370 -1.262 0.793
H 0.973 -2.559 0.567
S 0.386 -1.723 2.744
H -0.225 1.524 1.964
O 1.387 0.015 -1.323
H -1.012 2.146 -2.745
H 1.008 0.529 1.203
H -1.451 1.646 -0.099
C -1.429 -0.491 -0.306
O -1.981 -0.832 -1.311
C -0.065 0.670 1.314

**CS[C@H]1C[C@H]([N+](=O)[O-])C(=O)O1, C5H7NO4S**

Frequencies (harmonic, cm-1): 43, 53, 71, 104, 159, 164, 187, 229, 343, 387, 450, 504, 535, 667, 705, 716, 746, 766, 797, 857, 962, 973, 984, 996, 1032, 1047, 1094, 1168, 1211, 1263, 1292, 1312, 1344, 1362, 1370, 1399, 1476, 1492, 1496, 1626, 1872, 3055, 3090, 3119, 3142, 3149, 3158, 3163
Zero-point energy: 341.7 kJ/mol
Entropy at 298.15 K (vibrations below 60 cm^-1 counted as 60): 437.7 J/(mol K)
Rotational constants (GHz): 2.129, 0.583, 0.531

18
C5H7NO4S
O 0.409 -1.152 0.220
O -0.957 -1.597 1.947
C 0.192 -1.454 -2.802
C 0.498 1.201 0.346
C 0.769 0.000 -0.561
H 1.252 -1.493 -3.043
N -0.703 1.216 2.563
C -0.464 -0.816 1.199
H 0.285 2.108 -0.214
H -0.387 -1.527 -3.719
O 0.349 1.196 3.181
S -0.229 0.127 -2.051
H 1.346 1.363 1.008
H -0.077 -2.270 -2.138
H 1.817 -0.127 -0.818
O -1.776 1.603 2.988
H -1.648 0.923 0.733
C -0.676 0.700 1.161

**CS[C@H]1C[C@@H]([N+](=O)[O-])C(=O)O1, C5H7NO4S**

Frequencies (harmonic, cm-1): 42, 46, 76, 101, 158, 166, 177, 264, 307, 356, 440, 517, 533, 610, 691, 709, 738, 783, 832, 866, 960, 981, 984, 993, 1030, 1060, 1113, 1179, 1213, 1260, 1313, 1320, 1357, 1358, 1369, 1398, 1477, 1493, 1494, 1628, 1869, 3053, 3064, 3082, 3127, 3147, 3158, 3160
Zero-point energy: 341.3 kJ/mol
Entropy at 298.15 K (vibrations below 60 cm^-1 counted as 60): 438.7 J/(mol K)
Rotational constants (GHz): 2.216, 0.550, 0.488

18
C5H7NO4S
N -2.112 1.932 0.843
S 0.526 -2.207 0.032
O 1.040 0.386 0.417
C 0.309 1.480 0.719
H -0.994 2.028 -0.903
H -1.620 -0.586 0.515
H 2.880 -1.730 0.179
C 2.263 -2.404 -0.409
C 0.307 -0.509 -0.452
O 0.678 2.358 1.432
H 2.412 -2.229 -1.472
O -2.415 1.276 1.825
C -1.157 -0.086 -0.335
H 0.699 -0.362 -1.459
O -2.602 2.996 0.510
H -1.717 -0.300 -1.239
C -1.025 1.388 -0.026
H 2.529 -3.431 -0.177

**CS[C@H]1C[C@H]([N+](=O)[O-])OC1=O, C5H7NO4S**

Frequencies (harmonic, cm-1): 42, 56, 80, 99, 161, 170, 224, 252, 330, 344, 424, 490, 561, 654, 688, 736, 748, 792, 820, 878, 904, 978, 984, 987, 1009, 1076, 1149, 1156, 1204, 1233, 1296, 1315, 1345, 1360, 1374, 1404, 1471, 1492, 1498, 1632, 1881, 3054, 3075, 3081, 3146, 3151, 3170, 3176
Zero-point energy: 341.8 kJ/mol
Entropy at 298.15 K (vibrations below 60 cm^-1 counted as 60): 435.7 J/(mol K)
Rotational constants (GHz): 2.033, 0.606, 0.549

18
C5H7NO4S
H -2.718 -0.756 -1.542
O -0.306 0.453 1.869
H -1.448 -1.488 -2.563
O -2.093 -0.457 0.865
N 1.875 -0.472 1.939
H 1.394 1.548 2.132
H 0.912 1.922 -0.215
C -0.978 -0.061 0.776
S -0.867 0.746 -1.880
O 1.390 -1.579 1.793
O 3.008 -0.216 2.306
H 2.056 0.582 -0.372
C -2.000 -0.579 -2.335
H 0.249 -1.006 -0.676
C 1.092 0.876 0.031
H -2.513 -0.240 -3.231
C 1.017 0.719 1.546
C -0.070 0.010 -0.443

**CS[C@H]1C[C@H](c2ccccc2)C(=O)O1, C11H12O2S**

Frequencies (harmonic, cm-1): 25, 45, 62, 90, 103, 158, 162, 195, 252, 280, 375, 392, 408, 459, 506, 567, 627, 642, 684, 708, 724, 748, 763, 769, 814, 856, 905, 930, 960, 983, 986, 992, 1004, 1006, 1020, 1034, 1052, 1085, 1104, 1154, 1174, 1190, 1203, 1220, 1271, 1293, 1307, 1330, 1347, 1357, 1366, 1384, 1475, 1489, 1493, 1497, 1537, 1635, 1656, 1856, 3052, 3055, 3069, 3106, 3134, 3144, 3159, 3173, 3174, 3188, 3198, 3209
Zero-point energy: 546.5 kJ/mol
Entropy at 298.15 K (vibrations below 60 cm^-1 counted as 60): 477.9 J/(mol K)
Rotational constants (GHz): 1.661, 0.315, 0.291

26
C11H12O2S
H 4.684 1.863 1.021
H -4.384 -2.545 -1.428
H 4.081 3.086 2.153
C -2.438 -0.645 0.593
H -2.439 -0.197 1.579
H -0.511 -0.888 -2.179
C 1.060 -0.573 0.648
C -3.534 -1.966 -1.095
H 3.428 3.020 0.503
S 2.527 1.324 1.949
C 3.809 2.429 1.332
H -0.423 0.921 1.098
O 1.831 1.232 -0.644
O -0.080 1.915 -1.586
C 2.230 0.383 0.441
H -4.380 -1.525 0.828
H -2.441 -2.218 -2.926
H 1.003 -0.953 1.665
C 0.472 1.240 -0.772
H 1.150 -1.416 -0.038
H 3.152 -0.099 0.125
C -0.138 0.292 0.252
C -1.349 -1.038 -1.511
C -2.441 -1.784 -1.936
C -1.337 -0.464 -0.240
C -3.532 -1.393 0.170

**CS[C@H]1C[C@@H](c2ccccc2)C(=O)O1, C11H12O2S**

Frequencies (harmonic, cm-1): 26, 38, 66, 98, 104, 154, 165, 203, 242, 271, 348, 388, 409, 460, 506, 581, 601, 627, 648, 708, 712, 739, 767, 813, 829, 856, 917, 932, 958, 982, 986, 987, 1006, 1011, 1020, 1048, 1054, 1095, 1107, 1162, 1174, 1196, 1203, 1222, 1264, 1304, 1311, 1336, 1355, 1357, 1362, 1385, 1476, 1489, 1494, 1496, 1537, 1635, 1656, 1852, 3038, 3049, 3052, 3063, 3138, 3144, 3157, 3170, 3171, 3188, 3198, 3210
Zero-point energy: 546.1 kJ/mol
Entropy at 298.15 K (vibrations below 60 cm^-1 counted as 60): 478.1 J/(mol K)
Rotational constants (GHz): 1.556, 0.302, 0.288

26
C11H12O2S
O 1.597 1.079 1.202
H 2.491 1.614 3.764
H -1.737 -1.738 -4.200
C 1.185 1.090 -0.094
H -3.585 -0.134 -3.824
O 1.313 2.048 -0.794
H 1.416 -0.833 -0.908
C 2.220 0.676 4.239
H -0.718 -0.553 1.236
C -1.705 -1.058 -3.360
H 2.266 -0.752 1.832
H -1.556 1.392 -0.380
C -0.617 -1.080 -2.493
H 1.990 0.853 5.286
C 0.281 -0.860 0.925
C -0.556 -0.210 -1.409
H 0.341 -1.944 0.962
H 0.193 -1.778 -2.662
S 0.729 0.004 3.483
C -2.685 0.721 -2.072
H -3.483 1.431 -1.909
C 1.326 -0.197 1.814
H 3.039 -0.037 4.170
C -2.741 -0.158 -3.150
C 0.597 -0.271 -0.450
C -1.599 0.695 -1.207